**Proton affinities (calculated, gas phase, 298.15 K, ±2 kJ/mol)**

N#Cc1nsnc1Cl:

{"ion_formed": "N#Cc1ns[nH+]c1Cl", "atom": "N", "proton_affinity_kj_per_mol": 758}
{"ion_formed": "[NH+]#Cc1nsnc1Cl", "atom": "N", "proton_affinity_kj_per_mol": 755}
{"ion_formed": "N#Cc1[nH+]snc1Cl", "atom": "N", "proton_affinity_kj_per_mol": 752}

CC1CCN(Cc2ccccc2)C1:

{"ion_formed": "CC1CC[NH+](Cc2ccccc2)C1", "atom": "N", "proton_affinity_kj_per_mol": 983}

N#CC(CN)CN:

{"ion_formed": "N#CC(CN)C[NH3+]", "atom": "N", "proton_affinity_kj_per_mol": 940}
{"ion_formed": "[NH+]#CC(CN)CN", "atom": "N", "proton_affinity_kj_per_mol": 822}

COCC(=O)CC(N)=O:

{"ion_formed": "COCC(=O)CC(N)=[OH+]", "atom": "O", "proton_affinity_kj_per_mol": 908}

O=C(C[SiH3])CCO:

{"ion_formed": "OCCC(=[OH+])C[SiH3]", "atom": "O", "proton_affinity_kj_per_mol": 881}

NCc1cocc1C1CC1:

{"ion_formed": "[NH3+]Cc1cocc1C1CC1", "atom": "N", "proton_affinity_kj_per_mol": 936}